**Conformers (computed, isolated molecules, atoms numbered as in the SMILES, hydrogens last, machine-learned potential, ±0.1 kcal/mol)**

CC(=O)O/C(O)=C\C(=O)Cc1ccc(Cl)cc1

conformer  shape                                                                                                                      energy above the lowest (kcal/mol)
1          C1-C2-O4-C5 173°; C2-O4-C5-O6 44°; O4-C5-O6-H21 -38°; C5-C7-C8-O9 172°; C7-C8-C10-C11 80°; hydrogen bond O6-H···O3 1.83 Å  0.00
2          C1-C2-O4-C5 179°; C2-O4-C5-O6 3°; O4-C5-O6-H21 -2°; C5-C7-C8-O9 0°; C7-C8-C10-C11 74°; hydrogen bond O6-H···O3 1.70 Å      0.56
3          C1-C2-O4-C5 -180°; C2-O4-C5-O6 -19°; O4-C5-O6-H21 18°; C5-C7-C8-O9 -4°; C7-C8-C10-C11 68°; hydrogen bond O6-H···O3 1.73 Å  0.56
4          C1-C2-O4-C5 -179°; C2-O4-C5-O6 2°; O4-C5-O6-H21 -2°; C5-C7-C8-O9 4°; C7-C8-C10-C11 74°; hydrogen bond O6-H···O3 1.70 Å     0.58
5          C1-C2-O4-C5 -179°; C2-O4-C5-O6 -9°; O4-C5-O6-H21 8°; C5-C7-C8-O9 -2°; C7-C8-C10-C11 178°; hydrogen bond O6-H···O3 1.70 Å   1.40

C[S@@](=O)[C@@H]1CC[C@H](C=O)C1=O

conformer  shape                                 energy above the lowest (kcal/mol)
1          C1-S2-C4-C5 -166°; C6-C7-C8-O9 9°     0.00
2          C1-S2-C4-C5 -167°; C6-C7-C8-O9 5°     0.52
3          C1-S2-C4-C5 -62°; C6-C7-C8-O9 13°     0.87
4          C1-S2-C4-C5 -76°; C6-C7-C8-O9 15°     1.99
5          C1-S2-C4-C5 -168°; C6-C7-C8-O9 -100°  2.79

C[S@@](=O)[C@H]1CC[C@H](C=O)C1=O

conformer  shape                              energy above the lowest (kcal/mol)
1          C1-S2-C4-C5 180°; C6-C7-C8-O9 0°   0.00
2          C1-S2-C4-C5 179°; C6-C7-C8-O9 4°   1.09
3          C1-S2-C4-C5 -65°; C6-C7-C8-O9 -1°  2.94
4          C1-S2-C4-C5 -72°; C6-C7-C8-O9 6°   3.59
5          C1-S2-C4-C5 85°; C6-C7-C8-O9 3°    4.59

CC(C)(C)c1ncnnc1OC(F)(F)F

conformer  shape                                                        energy above the lowest (kcal/mol)
1          C1-C2-C5-N6 119°; N9-C10-O11-C12 -1°; C10-O11-C12-F13 -180°  0.00
2          C1-C2-C5-N6 179°; N9-C10-O11-C12 0°; C10-O11-C12-F13 62°     2.57